## Bonds broken and formed (calculated, gas phase, 298.15 K, bond dissociation enthalpies in kJ/mol, from a machine-learned potential, ±2 kJ/mol)

FC(F)(F)c1ncc(Cl)cn1 + N → Nc1cnc(C(F)(F)F)nc1 + Cl: ΔH -24 kJ/mol
  broken: C-Cl in FC(F)(F)c1ncc(Cl)cn1 405, N-H in N 449
  formed: C-N in Nc1cnc(C(F)(F)F)nc1 447, Cl-H in Cl 431

CC(=C=O)c1ccco1 + N → NCC(=C=O)c1ccco1 + [H][H]: ΔH 78 kJ/mol
  broken: C-H in CC(=C=O)c1ccco1 385, N-H in N 449
  formed: C-N in NCC(=C=O)c1ccco1 321, H-H in [H][H] 435

Clc1ccnnc1 + ClCl → Cl + Clc1cnncc1Cl: ΔH -112 kJ/mol
  broken: H-C in Clc1ccnnc1 474, Cl-Cl in ClCl 242
  formed: H-Cl in Cl 431, C-Cl in Clc1cnncc1Cl 397

NC(=O)CCCCCC(N)=O + S → NC(=O)CCCCS + CC(N)=O: ΔH 27 kJ/mol
  broken: C-C in NC(=O)CCCCCC(N)=O 375, S-H in S 380
  formed: C-S in NC(=O)CCCCS 316, C-H in CC(N)=O 412